Distorted molecules, computed positions (Å) and forces (eV/Å, ±0.009). Atoms in the order of the SMILES, hydrogens last

CP(C)NC(=S)NCCO

Energy above the relaxed shape: 1.925 eV

| atom | x (Å) | y (Å) | z (Å) | Fx (eV/Å) | Fy (eV/Å) | Fz (eV/Å) |
| --- | --- | --- | --- | --- | --- | --- |
| C1 | 1.036 | -0.600 | -2.839 | 1.210 | -4.347 | 0.325 |
| P2 | -0.195 | -0.970 | -1.531 | -1.256 | -1.034 | -0.457 |
| C3 | -0.443 | -2.853 | -1.762 | 2.074 | 1.642 | 0.482 |
| N4 | 0.740 | -0.977 | -0.089 | 5.004 | -5.559 | -6.973 |
| C5 | 0.480 | -0.452 | 0.992 | -0.985 | 5.204 | 8.787 |
| S6 | 1.585 | -0.487 | 2.384 | -0.958 | -0.415 | -1.584 |
| N7 | -0.626 | 0.343 | 1.106 | -0.641 | 0.090 | -0.789 |
| C8 | -1.009 | 1.247 | 2.288 | 2.653 | -3.888 | 0.089 |
| C9 | -0.324 | 2.558 | 2.196 | -3.047 | 0.845 | -0.419 |
| O10 | -0.937 | 3.175 | 1.047 | 0.517 | 0.967 | -0.305 |
| H11 | 1.900 | -1.445 | -2.749 | -1.544 | 2.209 | -0.138 |
| H12 | 1.395 | 0.374 | -2.728 | 0.705 | 1.375 | -0.009 |
| H13 | 0.610 | -0.804 | -3.830 | -0.122 | 0.391 | 0.348 |
| H14 | -1.050 | -3.272 | -0.993 | -0.129 | -0.187 | 0.747 |
| H15 | 0.546 | -3.335 | -1.875 | -0.409 | 0.066 | 0.480 |
| H16 | -0.926 | -3.013 | -2.667 | -1.038 | -0.085 | -1.744 |
| H17 | 1.708 | -1.556 | -0.095 | -2.922 | 1.751 | 0.258 |
| H18 | -1.193 | 0.439 | 0.217 | 0.867 | 0.035 | 1.662 |
| H19 | -2.052 | 1.252 | 2.137 | -1.224 | 0.643 | 0.605 |
| H20 | -0.642 | 0.669 | 3.248 | -1.012 | 1.122 | -1.863 |
| H21 | -0.625 | 3.115 | 3.095 | 0.702 | 0.069 | -0.098 |
| H22 | 0.691 | 2.440 | 2.014 | 1.950 | -0.160 | 0.272 |
| H23 | -0.441 | 3.977 | 0.798 | -0.395 | -0.737 | 0.324 |

CC[C@@H](O)/C=C/Br

Energy above the relaxed shape: 0.310 eV

| atom | x (Å) | y (Å) | z (Å) | Fx (eV/Å) | Fy (eV/Å) | Fz (eV/Å) |
| --- | --- | --- | --- | --- | --- | --- |
| C1 | 0.370 | -1.823 | -0.471 | 1.801 | -0.353 | 0.885 |
| C2 | 0.616 | -0.492 | -1.126 | 0.734 | -0.887 | -1.442 |
| C3 | 0.524 | 0.617 | -0.179 | -1.042 | 2.645 | 0.630 |
| O4 | 0.878 | 1.850 | -0.886 | -0.098 | -1.433 | -0.284 |
| C5 | -0.867 | 0.805 | 0.426 | 0.326 | 0.131 | -4.167 |
| C6 | -1.134 | 0.755 | 1.674 | 1.064 | -0.460 | 4.301 |
| Br7 | -2.846 | 0.935 | 2.413 | -0.182 | 0.079 | 0.024 |
| H8 | -0.576 | -1.898 | -0.005 | -1.125 | -0.036 | 0.237 |
| H9 | 0.519 | -2.641 | -1.156 | -0.135 | -0.229 | -0.301 |
| H10 | 1.109 | -1.982 | 0.349 | -0.385 | 0.099 | -0.480 |
| H11 | 1.635 | -0.466 | -1.579 | -0.676 | -0.040 | 0.272 |
| H12 | -0.088 | -0.374 | -1.947 | -0.077 | 0.293 | -0.078 |
| H13 | 1.212 | 0.489 | 0.632 | 0.595 | -0.249 | 0.559 |
| H14 | 0.807 | 2.575 | -0.281 | -0.096 | 0.445 | 0.530 |
| H15 | -1.670 | 1.012 | -0.308 | 0.501 | -0.196 | 0.407 |
| H16 | -0.333 | 0.582 | 2.463 | -1.205 | 0.191 | -1.095 |

CC(=O)O/C=N\OC(=O)Cc1ccncc1

Energy above the relaxed shape: 0.545 eV

| atom | x (Å) | y (Å) | z (Å) | Fx (eV/Å) | Fy (eV/Å) | Fz (eV/Å) |
| --- | --- | --- | --- | --- | --- | --- |
| C1 | 0.906 | -1.675 | -2.945 | -0.315 | 0.931 | 1.627 |
| C2 | 2.115 | -1.579 | -2.064 | -3.143 | 2.277 | 1.277 |
| O3 | 3.136 | -2.105 | -2.153 | 3.115 | -1.730 | -0.534 |
| O4 | 1.833 | -0.694 | -0.968 | -0.483 | -0.582 | -1.402 |
| C5 | 2.819 | -0.476 | -0.104 | -0.951 | 1.754 | 2.468 |
| N6 | 2.626 | 0.270 | 0.962 | 2.311 | -1.745 | -1.553 |
| O7 | 1.379 | 0.792 | 0.969 | -1.408 | 0.237 | -0.978 |
| C8 | 0.981 | 1.256 | 2.177 | -1.044 | -0.085 | -2.240 |
| O9 | 1.598 | 1.165 | 3.151 | 1.791 | -0.141 | 3.093 |
| C10 | -0.366 | 1.861 | 2.029 | -1.081 | 1.067 | 0.760 |
| C11 | -1.308 | 1.084 | 1.184 | -1.122 | -1.703 | -0.631 |
| C12 | -1.561 | 1.392 | -0.162 | -1.045 | -1.722 | 0.647 |
| C13 | -2.398 | 0.528 | -0.910 | 0.340 | -0.311 | 1.856 |
| N14 | -2.980 | -0.605 | -0.416 | 0.325 | 1.566 | -1.628 |
| C15 | -2.763 | -0.849 | 0.852 | 0.610 | -0.014 | 0.914 |
| C16 | -1.959 | -0.087 | 1.676 | 1.037 | 1.738 | -0.135 |
| H17 | 1.161 | -2.369 | -3.689 | 0.025 | -0.617 | -1.312 |
| H18 | 0.618 | -0.666 | -3.286 | 0.186 | -0.627 | -0.074 |
| H19 | 0.081 | -2.064 | -2.329 | 0.220 | 0.174 | -0.257 |
| H20 | 3.774 | -0.916 | -0.249 | 0.543 | -0.274 | -0.087 |
| H21 | -0.263 | 2.863 | 1.606 | 0.200 | -0.022 | -0.038 |
| H22 | -0.763 | 2.013 | 3.052 | 0.198 | -0.214 | -0.537 |
| H23 | -1.140 | 2.254 | -0.591 | 0.425 | 0.861 | -0.623 |
| H24 | -2.624 | 0.769 | -1.911 | -0.184 | 0.109 | -1.037 |
| H25 | -3.205 | -1.723 | 1.262 | -0.446 | -0.655 | 0.190 |
| H26 | -1.795 | -0.344 | 2.707 | -0.103 | -0.270 | 0.231 |

Cc1ccc([C@@](N)(C#N)C[C@H]2CO2)cc1

Energy above the relaxed shape: 10.373 eV

| atom | x (Å) | y (Å) | z (Å) | Fx (eV/Å) | Fy (eV/Å) | Fz (eV/Å) |
| --- | --- | --- | --- | --- | --- | --- |
| C1 | -1.299 | -1.669 | -3.989 | -7.621 | -1.537 | -9.406 |
| C2 | -0.680 | -1.077 | -2.951 | -3.762 | 9.299 | 0.972 |
| C3 | -0.175 | -1.826 | -2.104 | 5.341 | 1.375 | 7.378 |
| C4 | 0.533 | -1.346 | -0.946 | -1.946 | 4.850 | 1.996 |
| C5 | 0.267 | 0.106 | -0.528 | -0.819 | -5.590 | -6.517 |
| C6 | 0.706 | 0.514 | 0.707 | 7.234 | 5.238 | 3.473 |
| N7 | 1.988 | -0.065 | 1.171 | 3.391 | -0.471 | -1.296 |
| C8 | 1.088 | 2.199 | 0.610 | -3.141 | -10.075 | 1.074 |
| N9 | 1.380 | 3.233 | 0.381 | 2.347 | 8.143 | -1.522 |
| C10 | -0.207 | 0.471 | 1.777 | -2.117 | -3.566 | 4.963 |
| C11 | 0.145 | 1.195 | 3.171 | 1.906 | 1.494 | -4.575 |
| C12 | 0.030 | 0.570 | 4.410 | -1.405 | -5.956 | -2.566 |
| O13 | 1.418 | 0.592 | 3.837 | -3.282 | 1.795 | 1.056 |
| C14 | -0.526 | 0.952 | -1.512 | 8.682 | 8.083 | 15.395 |
| C15 | -1.003 | 0.456 | -2.449 | -6.183 | -8.657 | -17.363 |
| H16 | -2.627 | -2.097 | -3.955 | 3.733 | 1.152 | 0.759 |
| H17 | -1.583 | -1.039 | -5.049 | 1.194 | -0.863 | 2.972 |
| H18 | -0.822 | -2.519 | -4.466 | 0.250 | -0.260 | 0.560 |
| H19 | -0.115 | -2.773 | -2.215 | 0.426 | -6.426 | -1.145 |
| H20 | 1.057 | -1.975 | -0.220 | -0.195 | 0.208 | -0.508 |
| H21 | 2.515 | 0.154 | 2.082 | -2.508 | 0.111 | -1.471 |
| H22 | 2.793 | 0.107 | 0.474 | -2.112 | -0.435 | 0.912 |
| H23 | -0.385 | -0.768 | 1.989 | 0.534 | 3.298 | -0.286 |
| H24 | -1.115 | 0.772 | 1.351 | -1.781 | 0.817 | 0.141 |
| H25 | 0.143 | 2.378 | 3.120 | 0.215 | -2.563 | 0.077 |
| H26 | -0.492 | -0.531 | 4.243 | 1.666 | 2.502 | 0.812 |
| H27 | -0.588 | 1.086 | 5.046 | 0.359 | 1.607 | 3.052 |
| H28 | -0.374 | 2.143 | -1.288 | -1.094 | -2.967 | -0.539 |
| H29 | -1.513 | 1.004 | -3.322 | 0.691 | -0.608 | 1.603 |

C=C/C=C(/C(=O)c1ccccc1)P(C)C

Energy above the relaxed shape: 5.463 eV

| atom | x (Å) | y (Å) | z (Å) | Fx (eV/Å) | Fy (eV/Å) | Fz (eV/Å) |
| --- | --- | --- | --- | --- | --- | --- |
| C1 | -0.646 | -1.937 | -3.529 | -4.479 | -10.132 | -2.494 |
| C2 | -0.343 | -0.915 | -2.906 | 3.386 | 8.580 | 1.457 |
| C3 | -0.022 | -0.753 | -1.473 | 0.143 | 0.681 | -0.503 |
| C4 | 0.439 | 0.369 | -0.838 | -0.603 | -0.989 | -0.012 |
| C5 | 0.811 | 0.134 | 0.663 | -3.110 | 0.261 | -3.370 |
| O6 | 1.814 | 0.560 | 1.109 | 2.671 | 0.823 | 1.384 |
| C7 | -0.238 | -0.520 | 1.459 | -2.674 | -0.439 | 1.333 |
| C8 | 0.175 | -0.984 | 2.719 | 0.650 | -2.360 | 2.432 |
| C9 | -0.687 | -1.673 | 3.722 | -5.791 | 5.635 | -12.017 |
| C10 | -2.173 | -1.640 | 3.279 | 10.365 | 0.669 | 1.171 |
| C11 | -2.417 | -1.147 | 2.080 | -8.149 | -0.399 | -1.049 |
| C12 | -1.728 | -0.573 | 1.141 | 8.831 | 0.228 | 1.732 |
| P13 | 0.730 | 2.011 | -1.713 | -0.678 | -4.046 | -2.339 |
| C14 | 0.542 | 3.049 | -0.388 | -0.733 | 4.630 | 1.509 |
| C15 | 2.498 | 1.703 | -1.771 | 2.813 | 4.342 | -0.102 |
| H16 | -0.864 | -2.921 | -2.741 | 0.583 | 2.331 | -2.568 |
| H17 | -1.054 | -2.130 | -4.652 | 1.552 | 0.841 | 2.893 |
| H18 | -0.077 | -0.015 | -3.586 | -0.722 | -0.974 | 1.429 |
| H19 | -0.139 | -1.655 | -0.901 | -0.029 | -0.396 | 0.277 |
| H20 | 1.303 | -1.020 | 2.982 | -1.988 | 0.457 | -0.712 |
| H21 | -0.332 | -1.984 | 4.517 | 3.063 | -3.075 | 7.562 |
| H22 | -2.766 | -2.082 | 3.888 | -4.358 | -2.513 | 3.420 |
| H23 | -3.551 | -1.179 | 1.816 | 1.689 | -0.037 | 0.472 |
| H24 | -2.012 | -0.183 | 0.274 | -1.614 | 1.321 | -3.270 |
| H25 | -0.477 | 3.173 | 0.019 | 0.193 | -0.427 | -0.587 |
| H26 | 0.808 | 4.115 | -0.721 | -0.299 | -1.346 | 0.300 |
| H27 | 1.152 | 2.873 | 0.441 | 1.150 | -0.510 | 1.331 |
| H28 | 2.962 | 2.780 | -2.172 | -0.968 | -2.356 | 0.976 |
| H29 | 3.015 | 1.020 | -2.421 | -0.719 | -0.670 | -0.428 |
| H30 | 2.920 | 1.607 | -0.762 | -0.170 | -0.128 | -0.229 |

C=NOC(=O)COC(F)(F)F

Energy above the relaxed shape: 0.809 eV

| atom | x (Å) | y (Å) | z (Å) | Fx (eV/Å) | Fy (eV/Å) | Fz (eV/Å) |
| --- | --- | --- | --- | --- | --- | --- |
| C1 | 1.213 | -3.032 | -0.553 | -0.005 | 0.017 | -0.001 |
| N2 | 0.558 | -1.974 | -0.302 | -0.032 | -0.025 | -0.029 |
| O3 | 1.286 | -1.178 | 0.610 | -0.010 | 0.088 | 0.029 |
| C4 | 0.657 | 0.002 | 0.905 | -0.022 | -0.107 | -0.044 |
| O5 | 1.180 | 0.755 | 1.661 | 0.025 | 0.079 | 0.050 |
| C6 | -0.689 | 0.225 | 0.237 | 0.098 | -0.268 | -0.143 |
| O7 | -1.232 | 1.463 | 0.667 | -0.277 | 0.672 | -1.098 |
| C8 | -1.028 | 2.493 | -0.169 | -0.856 | -0.193 | -1.293 |
| F9 | -1.461 | 3.590 | 0.414 | -0.125 | -0.652 | -0.961 |
| F10 | 0.257 | 2.649 | -0.492 | -1.108 | -0.172 | -0.509 |
| F11 | -1.825 | 2.308 | -1.554 | 2.350 | 0.504 | 3.955 |
| H12 | 0.752 | -3.722 | -1.243 | -0.004 | 0.000 | 0.004 |
| H13 | 2.180 | -3.237 | -0.108 | 0.006 | -0.004 | 0.005 |
| H14 | -0.597 | 0.178 | -0.846 | -0.031 | 0.045 | 0.028 |
| H15 | -1.383 | -0.552 | 0.541 | -0.010 | 0.018 | 0.005 |